**Calculated proton affinity by substituent (gas phase, 298.15 K, machine-learned potential, ±2 kJ/mol)**

substituent: molecule; product; proton affinity (kJ/mol)
methylsulfonyl: CS(=O)(=O)c1cnc(CO)nc1; CS(=O)(=O)c1cnc(CO)[nH+]c1; 892.1
fluoro: OCc1ncc(F)cn1; OCc1ncc(F)c[nH+]1; 896.9
formyl: O=Cc1cnc(CO)nc1; O=Cc1cnc(CO)[nH+]c1; 898.4
chloro: OCc1ncc(Cl)cn1; OCc1ncc(Cl)c[nH+]1; 901.4
bromo: OCc1ncc(Br)cn1; OCc1ncc(Br)c[nH+]1; 903.9
acetyl: CC(=O)c1cnc(CO)nc1; CC(=O)c1cnc(CO)[nH+]c1; 912.6
methoxycarbonyl: COC(=O)c1cnc(CO)nc1; COC(=O)c1cnc(CO)[nH+]c1; 915.9
H: OCc1ncccn1; OCc1nccc[nH+]1; 920.3
hydroxy: OCc1ncc(O)cn1; OCc1ncc(O)c[nH+]1; 923.2
methylthio: CSc1cnc(CO)nc1; CSc1cnc(CO)[nH+]c1; 931.8
methyl: Cc1cnc(CO)nc1; Cc1cnc(CO)[nH+]c1; 933.5
phenyl: OCc1ncc(-c2ccccc2)cn1; OCc1ncc(-c2ccccc2)c[nH+]1; 938.5
cyclopropyl: OCc1ncc(C2CC2)cn1; OCc1ncc(C2CC2)c[nH+]1; 940.4
isopropyl: CC(C)c1cnc(CO)nc1; CC(C)c1cnc(CO)[nH+]c1; 941.1
hydroxymethyl: OCc1cnc(CO)nc1; OCc1cnc(CO)[nH+]c1; 941.2
acetamido: CC(=O)Nc1cnc(CO)nc1; CC(=O)Nc1cnc(CO)[nH+]c1; 944.4
amino: Nc1cnc(CO)nc1; Nc1cnc(CO)[nH+]c1; 944.4
tert-butyl: CC(C)(C)c1cnc(CO)nc1; CC(C)(C)c1cnc(CO)[nH+]c1; 945.4
aminomethyl: NCc1cnc(CO)nc1; NCc1cnc(CO)[nH+]c1; 946.5
dimethylamino: CN(C)c1cnc(CO)nc1; CN(C)c1cnc(CO)[nH+]c1; 963.2

mercapto: [N-]=[N+]=NCC(=O)NCS; [N-]=[N+]=NCC(=[OH+])NCS; 862.4
acetoxy: CC(=O)OCNC(=O)CN=[N+]=[N-]; CC(=O)OCNC(=[OH+])CN=[N+]=[N-]; 871.7
formyl: [N-]=[N+]=NCC(=O)NCC=O; [N-]=[N+]=NCC(=[OH+])NCC=O; 874.4
H: CNC(=O)CN=[N+]=[N-]; CNC(=[OH+])CN=[N+]=[N-]; 877.8
methyl: CCNC(=O)CN=[N+]=[N-]; CCNC(=[OH+])CN=[N+]=[N-]; 884.4
vinyl: C=CCNC(=O)CN=[N+]=[N-]; C=CCNC(=[OH+])CN=[N+]=[N-]; 888.8
phenyl: [N-]=[N+]=NCC(=O)NCc1ccccc1; [N-]=[N+]=NCC(=[OH+])NCc1ccccc1; 899.6
benzyl: [N-]=[N+]=NCC(=O)NCCc1ccccc1; [N-]=[N+]=NCC(=[OH+])NCCc1ccccc1; 907.1

fluoro: N#CCC(N)CF; N#CCC([NH3+])CF; 870.0
H: CC(N)CC#N; CC([NH3+])CC#N; 884.0
mercapto: N#CCC(N)CS; N#CCC([NH3+])CS; 886.9
fluoromethyl: N#CCC(N)CCF; N#CCC([NH3+])CCF; 898.7
methylthio: CSCC(N)CC#N; CSCC([NH3+])CC#N; 899.2
vinyl: C=CCC(N)CC#N; C=CCC([NH3+])CC#N; 900.0
formyl: N#CCC(N)CC=O; N#CCC([NH3+])CC=O; 900.1
methylsulfonyl: CS(=O)(=O)CC(N)CC#N; CS(=O)(=O)CC([NH3+])CC#N; 902.9
isopropenyl: C=C(C)CC(N)CC#N; C=C(C)CC([NH3+])CC#N; 905.7
tert-butyl: CC(C)(C)CC(N)CC#N; CC(C)(C)CC([NH3+])CC#N; 906.8
cyclopropyl: N#CCC(N)CC1CC1; N#CCC([NH3+])CC1CC1; 908.3
2-furyl: N#CCC(N)Cc1ccco1; N#CCC([NH3+])Cc1ccco1; 910.5
dimethylamino: CN(C)CC(N)CC#N; CN(C)CC([NH3+])CC#N; 931.7
aminomethyl: N#CCC(N)CCN; N#CCC([NH3+])CCN; 951.7